Computed tautomers (isolated molecules, 298.15 K, from a machine-learned potential, ±1.7 kJ/mol)

{"tautomer_a": "CC(C)c1c[nH]c(S(C)(=O)=O)n1", "tautomer_b": "CC(C)c1cnc(S(C)(=O)=O)[nH]1", "delta_h_a_to_b_kj_per_mol": 3, "delta_g_a_to_b_kj_per_mol": 3}
{"tautomer_a": "CC(C)c1c[nH]c(S)n1", "tautomer_b": "CC(C)c1c[nH]c(=S)[nH]1", "delta_h_a_to_b_kj_per_mol": -27, "delta_g_a_to_b_kj_per_mol": -22}
{"tautomer_a": "CC(C)c1c[nH]c(S)n1", "tautomer_b": "CC(C)c1cnc(S)[nH]1", "delta_h_a_to_b_kj_per_mol": 5, "delta_g_a_to_b_kj_per_mol": 5}
{"tautomer_a": "CC(C)c1nc(Br)c[nH]1", "tautomer_b": "CC(C)c1ncc(Br)[nH]1", "delta_h_a_to_b_kj_per_mol": 7, "delta_g_a_to_b_kj_per_mol": 7}
{"tautomer_a": "CC(C)c1nc(Br)c[nH]1", "tautomer_b": "CC(C)=C1NC=C(Br)N1", "delta_h_a_to_b_kj_per_mol": 121, "delta_g_a_to_b_kj_per_mol": 114}